Computed proton affinities (isolated molecules, 298.15 K, ±2 kJ/mol)

C#CC(N)C(=O)OCC1CC1

ion formed: atom, proton affinity (kJ/mol)
- C#CC([NH3+])C(=O)OCC1CC1: N, 912
- C#CC(N)C(=[OH+])OCC1CC1: O, 882

C#CC(N)C(=O)OCCO

- C#CC([NH3+])C(=O)OCCO: N, 912
- C#CC(N)C(=[OH+])OCCO: O, 881

C#CC(N)C(=O)OCCc1ccccc1

- C#CC([NH3+])C(=O)OCCc1ccccc1: N, 935
- C#CC(N)C(=[OH+])OCCc1ccccc1: O, 894

C#CC(N)C(=O)OCN

- C#CC([NH3+])C(=O)OCN: N, 913
- C#CC(N)C(=O)OC[NH3+]: N, 883